Computed electron affinities of radicals (isolated molecules, 298.15 K, from a machine-learned potential, ±0.5 kcal/mol)

radical: anion; electron affinity (kcal/mol)
[CH2]C(=O)NCN=C(C)OC: [CH2-]C(=O)NCN=C(C)OC; 39.7
COC(C)=NC[N]C(C)=O: COC(C)=NC[N-]C(C)=O; 64.4
C[Si](C)(C)C1=N[N]N=N1: C[Si](C)(C)c1nn[n-]n1; 94.2